**Calculated enthalpies of homolysis (isolated molecules, 298.15 K, ±1.9 kJ/mol)**

**OC1CCCC(O)N1**

bond,radicals formed,enthalpy of homolysis (kJ/mol)
C-O,[OH] (hydroxyl radical) + OC1CCC[CH]N1,390
O-H,[O]C1CCCC(O)N1 + [H] (hydrogen atom),436
C-H,O[C]1CCCC(O)N1 + [H] (hydrogen atom),392
C-H,OC1[CH]CCC(O)N1 + [H] (hydrogen atom),416
C-H,OC1C[CH]CC(O)N1 + [H] (hydrogen atom),414
N-H,OC1CCCC(O)[N]1 + [H] (hydrogen atom),401

**N#Cc1cc(C=O)on1**

bond,radicals formed,enthalpy of homolysis (kJ/mol)
C-C,[C]#N + O=Cc1c[c]no1,553
C-C,N#Cc1c[c]on1 + [CH]=O (formyl radical),426
C-H,N#Cc1[c]c(C=O)on1 + [H] (hydrogen atom),519
C-H,N#Cc1cc([C]=O)on1 + [H] (hydrogen atom),389

**CNCC(C)(C)C**

bond,radicals formed,enthalpy of homolysis (kJ/mol)
C-N,[CH3] (methyl radical) + CC(C)(C)C[NH],336
C-N,C[NH] + [CH2]C(C)(C)C,347
C-C,[CH2]NC + C[C](C)C (tert-butyl radical),330
C-C,CNC[C](C)C + [CH3] (methyl radical),365
C-H,[CH2]NCC(C)(C)C + [H] (hydrogen atom),386
N-H,C[N]CC(C)(C)C + [H] (hydrogen atom),389
C-H,CN[CH]C(C)(C)C + [H] (hydrogen atom),386
C-H,[CH2]C(C)(C)CNC + [H] (hydrogen atom),426

**C#CC1COC(C=C)C1**

bond,radicals formed,enthalpy of homolysis (kJ/mol)
C-C,[C]#C + C=CC1C[CH]CO1,514
C-C,C#CC1C[CH]OC1 + [CH]=C (vinyl radical),402
C-H,[C]#CC1COC(C=C)C1 + [H] (hydrogen atom),558
C-H,C#C[C]1COC(C=C)C1 + [H] (hydrogen atom),361
C-H,C#CC1[CH]OC(C=C)C1 + [H] (hydrogen atom),395
C-H,C#CC1CO[C](C=C)C1 + [H] (hydrogen atom),328
C-H,C#CC1COC([C]=C)C1 + [H] (hydrogen atom),456
C-H,[CH]=CC1CC(C#C)CO1 + [H] (hydrogen atom),467
C-H,C#CC1[CH]C(C=C)OC1 + [H] (hydrogen atom),416

**CCCC(C)C(C)=O**

bond,radicals formed,enthalpy of homolysis (kJ/mol)
C-C,[CH3] (methyl radical) + [CH2]CC(C)C(C)=O,375
C-C,[CH2]C (ethyl radical) + [CH2]C(C)C(C)=O,374
C-C,[CH2]CC + C[CH]C(C)=O,333
C-C,CCC[CH]C(C)=O + [CH3] (methyl radical),337
C-C,C[CH]CCC + C[C]=O (acetyl radical),342
C-C,CCCC(C)[C]=O + [CH3] (methyl radical),351
C-H,[CH2]CCC(C)C(C)=O + [H] (hydrogen atom),424
C-H,C[CH]CC(C)C(C)=O + [H] (hydrogen atom),414
C-H,CC[CH]C(C)C(C)=O + [H] (hydrogen atom),413
C-H,CCC[C](C)C(C)=O + [H] (hydrogen atom),370
C-H,[CH2]C(CCC)C(C)=O + [H] (hydrogen atom),424
C-H,[CH2]C(=O)C(C)CCC + [H] (hydrogen atom),402

**CC(=O)Nc1cnsc1**

bond,radicals formed,enthalpy of homolysis (kJ/mol)
C-C,[CH3] (methyl radical) + O=[C]Nc1cnsc1,374
C-N,C[C]=O (acetyl radical) + [NH]c1cnsc1,350
C-N,CC([NH])=O + [c]1cnsc1,470
C-H,[CH2]C(=O)Nc1cnsc1 + [H] (hydrogen atom),410
N-H,CC(=O)[N]c1cnsc1 + [H] (hydrogen atom),401
C-H,CC(=O)Nc1[c]nsc1 + [H] (hydrogen atom),462
C-H,CC(=O)Nc1[c]snc1 + [H] (hydrogen atom),492

**CCC(O)CC#N**

bond,radicals formed,enthalpy of homolysis (kJ/mol)
C-C,[CH3] (methyl radical) + [CH2]C(O)CC#N,382
C-C,[CH2]C (ethyl radical) + N#CC[CH]O,369
C-O,CC[CH]CC#N + [OH] (hydroxyl radical),407
C-C,CC[CH]O + [CH2]C#N,341
C-C,[CH2]C(O)CC + [C]#N,512
C-H,[CH2]CC(O)CC#N + [H] (hydrogen atom),425
C-H,C[CH]C(O)CC#N + [H] (hydrogen atom),418
C-H,CC[C](O)CC#N + [H] (hydrogen atom),401
O-H,CCC([O])CC#N + [H] (hydrogen atom),449
C-H,CCC(O)[CH]C#N + [H] (hydrogen atom),401